**Calculated electron affinities of radicals (isolated molecules, 298.15 K, ±0.03 eV)**

radical	anion	electron affinity (eV)
[O]C(=O)c1cccc(-c2ccncc2)c1	O=C([O-])c1cccc(-c2ccncc2)c1	3.846